# Calculated geometry (gas phase, Å, at the energy minimum)

21
C9H8FNO2
O 1.71 1.30 2.20
C 0.61 0.89 2.88
C 1.60 0.94 0.81
H 1.04 -1.12 1.06
C -0.75 0.67 -1.23
C -0.35 0.23 1.90
F -1.00 -0.82 2.47
H -1.09 0.97 1.58
N -1.36 -0.76 -3.07
C 0.56 -0.19 0.76
C -0.10 -1.61 -1.21
H -0.74 -2.71 -2.93
H 2.58 0.64 0.47
H 1.27 1.81 0.25
O 0.47 1.03 4.05
C -0.73 -1.75 -2.43
H -0.80 1.66 -0.80
H 0.39 -2.46 -0.75
C -1.35 0.43 -2.46
C -0.10 -0.37 -0.58
H -1.86 1.23 -2.98

Structure: O=C1OC[C@H](c2ccncc2)[C@H]1F

21
C9H8FNO2
H 0.82 1.08 -1.26
H -0.91 -1.31 3.38
C 1.04 -1.04 -1.39
C -0.39 -0.71 1.38
F -1.87 -0.81 -1.13
C 0.29 0.20 -0.88
C -0.49 -0.53 2.76
H 0.74 2.44 3.17
C 0.42 1.55 2.64
H 0.99 2.29 0.71
C -0.50 -0.52 -3.01
C -0.99 0.10 -1.70
N -0.09 0.58 3.40
C 0.56 1.46 1.26
H -1.52 1.04 -1.85
O 0.67 -1.16 -2.77
H 0.74 -1.94 -0.86
O -1.02 -0.48 -4.07
H 2.12 -0.93 -1.34
C 0.15 0.31 0.60
H -0.74 -1.63 0.94

Structure: O=C1OC[C@H](c2ccncc2)[C@@H]1F

17
C5H8O3Si
H -0.11 -0.95 -2.29
H -0.50 -1.62 -0.71
H 3.31 -1.92 0.38
H 2.89 0.43 0.57
C 0.10 -0.87 -1.23
H -2.08 2.02 0.46
O 1.47 -1.06 -1.02
O -1.62 0.73 -1.10
C -2.14 1.98 -0.62
Si 2.27 -0.88 0.40
C 1.13 -1.22 1.79
O 0.33 1.24 -0.09
H -3.18 2.00 -0.95
C 0.37 -1.48 2.70
H -1.58 2.81 -1.05
H -0.30 -1.69 3.50
C -0.36 0.49 -0.74

Structure: C#C[SiH2]OCC(=O)OC

29
C13H14ClP
C 2.34 -1.28 1.63
H -1.16 0.48 -3.38
H 3.77 -0.68 -0.48
C -0.21 -0.06 1.75
C 1.54 -1.50 2.71
C 1.89 -0.50 0.54
H 1.85 -2.11 3.54
C 2.36 0.46 -1.62
H -1.53 0.96 3.07
H -1.26 2.24 -3.10
H -2.36 0.25 1.70
H 3.04 0.66 -2.44
Cl -0.64 -1.12 4.21
P -1.67 1.02 -1.02
C -2.28 -0.72 -1.01
C 0.28 -0.87 2.76
H -1.40 1.70 1.47
H -1.72 -1.33 -1.72
C -1.44 0.75 2.00
C 1.02 0.88 -1.70
C 2.77 -0.27 -0.54
C 0.11 0.66 -0.68
C -1.68 1.27 -2.83
H 0.70 1.36 -2.61
H 3.33 -1.70 1.59
H -3.33 -0.72 -1.27
C 0.57 0.04 0.54
H -2.73 1.27 -3.13
H -2.17 -1.15 -0.01

Structure: Cc1c(Cl)ccc2cccc(P(C)C)c12

24
C10H10O4
H -3.05 2.20 -0.39
C -0.01 -3.12 0.99
C -0.09 3.74 0.20
H -0.67 -2.47 1.56
H -1.54 0.35 -0.96
C -1.47 3.57 0.10
O 1.18 0.53 -0.89
H 1.63 -1.08 -1.96
H -2.14 4.37 0.37
H 1.71 -4.44 1.48
H -0.65 -3.78 0.39
C -1.13 1.30 -0.66
C 0.83 -2.30 0.05
H 0.32 4.68 0.53
O 0.05 -1.49 -0.70
C 0.82 -3.97 1.92
H 1.84 2.82 -0.08
C 0.25 1.49 -0.58
O 2.03 -2.37 -0.04
C 0.75 -0.60 -1.57
C -1.98 2.35 -0.33
C 0.77 2.71 -0.14
H 0.03 -0.35 -2.35
O 0.52 -4.14 3.08

Structure: O=CCC(=O)OCOc1ccccc1